Effects of one substituent (computed, isolated molecules, 298.15 K, from a machine-learned potential, ±0.5 kcal/mol):

**Bond dissociation enthalpy**

substituent: molecule | product | bond dissociation enthalpy (kcal/mol)
- trimethylsilyl: C[Si](C)(C)C1CCC=C1C(F)(F)F | C[Si](C)(C)C1C[CH]C=C1C(F)(F)F + [H] | 82.7
- dimethylphosphino: CP(C)C1CCC=C1C(F)(F)F | CP(C)C1C[CH]C=C1C(F)(F)F + [H] | 83.4
- H: FC(F)(F)C1=CCCC1 | FC(F)(F)C1=C[CH]CC1 + [H] | 84.2
- 4-methylphenyl: Cc1ccc(C2CCC=C2C(F)(F)F)cc1 | Cc1ccc(C2C[CH]C=C2C(F)(F)F)cc1 + [H] | 84.3
- 4-fluorophenyl: Fc1ccc(C2CCC=C2C(F)(F)F)cc1 | Fc1ccc(C2C[CH]C=C2C(F)(F)F)cc1 + [H] | 84.3
- methylsulfonyl: CS(=O)(=O)C1CCC=C1C(F)(F)F | CS(=O)(=O)C1C[CH]C=C1C(F)(F)F + [H] | 84.7
- 2-furyl: FC(F)(F)C1=CCCC1c1ccco1 | FC(F)(F)C1=C[CH]CC1c1ccco1 + [H] | 84.7
- phenoxy: FC(F)(F)C1=CCCC1Oc1ccccc1 | FC(F)(F)C1=C[CH]CC1Oc1ccccc1 + [H] | 85.4

- cyanomethyl: CCC=C=CCCC#N | CC[C]=C=CCCC#N + [H] | 87.6
- H: CC=C=CCC | CC=C=[C]CC + [H] | 87.7
- 2-thienyl: CCC=C=CCc1cccs1 | CC[C]=C=CCc1cccs1 + [H] | 87.8
- methyl: CCC=C=CCC | CC[C]=C=CCC + [H] | 87.9
- fluoro: CCC=C=CCF | CC[C]=C=CCF + [H] | 88.1
- 4-chlorophenyl: CCC=C=CCc1ccc(Cl)cc1 | CC[C]=C=CCc1ccc(Cl)cc1 + [H] | 88.1

**Deprotonation enthalpy**

substituent: molecule | product | deprotonation enthalpy (kcal/mol)
- nitro: NC(O)C[N+](=O)[O-] | NC(O)[CH-][N+](=O)[O-] | 345.0
- formyl: NC(O)CC=O | NC(O)[CH-]C=O | 352.3
- acetyl: CC(=O)CC(N)O | CC(=O)[CH-]C(N)O | 355.0
- carboxy: NC(O)CC(=O)O | NC(O)[CH-]C(=O)O | 358.4
- methylsulfonyl: CS(=O)(=O)CC(N)O | CS(=O)(=O)[CH-]C(N)O | 359.4
- methoxycarbonyl: COC(=O)CC(N)O | COC(=O)[CH-]C(N)O | 361.7
- cyano: N#CCC(N)O | N#C[CH-]C(N)O | 364.2
- carbamoyl: NC(=O)CC(N)O | NC(=O)[CH-]C(N)O | 364.4